Binding of pairs of molecules (calculated, isolated molecules, best geometry found, against the relaxed molecules far apart, ±0.1 kcal/mol)

| pair | interaction energy (kcal/mol) |
| --- | --- |
| S[C@@H]1CCN1 with tetrahydrofuran, C1CCOC1 | -3.7 |
| NCC[SiH2]O with acetone, CC(C)=O | -3.9 |
| CC(=O)CCP with thiophene, c1ccsc1 | -4.4 |

25
S[C@@H]1CCN1 and C1CCOC1, interaction energy -3.7 kcal/mol
S -0.7190 -2.9622 0.2274
C -0.8714 -2.0154 1.7929
C -2.1768 -1.2067 1.8999
C -1.3587 -0.0330 1.3295
N -0.1289 -0.7589 1.7166
H -1.5742 -3.9413 0.5486
H -0.5948 -2.6695 2.6159
H -2.4571 -1.0435 2.9384
H -3.0263 -1.5622 1.3259
H -1.4762 0.9386 1.8057
H -1.4857 0.0682 0.2486
H 0.6367 -0.7200 1.0505
C 1.3908 2.2652 -1.4114
C 0.3749 1.3299 -2.0610
C 1.0207 -0.0237 -1.8182
O 1.6698 0.0804 -0.5465
C 1.8186 1.4610 -0.1908
H 0.9805 3.2363 -1.1444
H 2.2378 2.4199 -2.0799
H -0.5824 1.3912 -1.5426
H 0.2112 1.5326 -3.1170
H 0.3123 -0.8492 -1.7696
H 1.7674 -0.2433 -2.5858
H 1.1770 1.6701 0.6695
H 2.8538 1.6356 0.0978

24
NCC[SiH2]O and CC(C)=O, interaction energy -3.9 kcal/mol
N 2.0146 0.6826 4.0143
C 1.4089 0.4168 2.7071
C 0.8821 -1.0097 2.6493
Si 0.1738 -1.4979 1.0026
O -1.0607 -0.4775 0.6764
H 1.3129 0.5867 4.7376
H 2.3468 1.6370 4.0618
H 2.1876 0.5506 1.9535
H 0.5984 1.1097 2.4577
H 0.1043 -1.1459 3.4076
H 1.6894 -1.7011 2.9062
H 1.2218 -1.3947 -0.0457
H -0.2707 -2.9088 1.0467
H -1.4792 -0.5510 -0.1953
C -0.4031 1.2002 -2.2616
C -1.4017 0.1804 -2.7344
C -1.6826 0.1356 -4.2099
O -1.9590 -0.5814 -1.9664
H -0.4126 1.2754 -1.1785
H 0.5905 0.8939 -2.5929
H -0.6086 2.1690 -2.7151
H -2.2290 1.0359 -4.4943
H -2.2741 -0.7407 -4.4533
H -0.7501 0.1350 -4.7732

24
CC(=O)CCP and c1ccsc1, interaction energy -4.4 kcal/mol
C -2.9895 1.7992 0.1126
C -1.5567 1.4688 -0.2202
O -0.6416 2.1915 0.1077
C -1.3322 0.1796 -0.9824
C 0.1137 -0.0389 -1.3906
P 0.3582 -1.7508 -2.0496
H -3.4976 0.9314 0.5321
H -3.5155 2.0704 -0.8038
H -3.0268 2.6315 0.8083
H -2.0030 0.1720 -1.8470
H -1.6771 -0.6333 -0.3346
H 0.7534 0.0610 -0.5138
H 0.4282 0.7200 -2.1039
H -0.1540 -1.5350 -3.3513
H 1.7013 -1.6017 -2.4609
C 2.5024 -1.4290 1.2210
C 2.5941 -0.0372 1.5055
C 1.4510 0.4572 2.0655
S 0.2664 -0.7632 2.2527
C 1.2914 -1.9543 1.5726
H 3.2934 -2.0112 0.7744
H 3.4607 0.5691 1.2945
H 1.2291 1.4725 2.3449
H 0.9506 -2.9696 1.4662